Reaction enthalpies from bond strengths (computed, isolated molecules, 298.15 K, bond dissociation enthalpies in kJ/mol, ±2 kJ/mol):

O=C=NCCCO + [H][H] -> CCN=C=O + CO
Broken: C-C in O=C=NCCCO 370.8, H-H in [H][H] 435.4
Formed: C-H in CCN=C=O 428.8, C-H in CO 401.6
ΔH = 806.2 - 830.4 = -24.2 kJ/mol

CCC1(C)OCCO1 + [H][H] -> CC1(C)OCCO1 + C
Broken: C-C in CCC1(C)OCCO1 385.7, H-H in [H][H] 435.4
Formed: C-H in CC1(C)OCCO1 435.4, C-H in C 438.0
ΔH = 821.1 - 873.4 = -52.3 kJ/mol

Cc1ccnc(C)c1C + ClCl -> Cc1ccnc(C)c1CCl + Cl
Broken: C-H in Cc1ccnc(C)c1C 370.8, Cl-Cl in ClCl 242.0
Formed: C-Cl in Cc1ccnc(C)c1CCl 298.0, H-Cl in Cl 431.1
ΔH = 612.8 - 729.1 = -116.3 kJ/mol

Cc1occc1CO + C -> CCO + Cc1ccco1
Broken: C-C in Cc1occc1CO 442.5, C-H in C 438.0
Formed: C-C in CCO 363.9, C-H in Cc1ccco1 501.4
ΔH = 880.5 - 865.3 = 15.2 kJ/mol

COCC(=O)C=CO + Br -> OC=CBr + COCC=O
Broken: C-C in COCC(=O)C=CO 450.5, Br-H in Br 364.7
Formed: C-Br in OC=CBr 349.7, C-H in COCC=O 371.7
ΔH = 815.2 - 721.4 = 93.8 kJ/mol